Isomers (calculated, isolated molecules, 298.15 K):

**C14H22F2N4O (±0.3 kcal/mol)**

| isomer | enthalpy above the lowest of these (kcal/mol) |
| --- | --- |
| Cc1[nH]nnc1[C@@H](C)[C@]1(O)CCC[C@@H]2CCN(C(F)F)[C@@H]21 | 1.9 |
| Cc1[nH]nnc1[C@@H](C)[C@@]1(O)CCC[C@H]2CCN(C(F)F)[C@@H]21 | 1.5 |
| Cc1[nH]nnc1[C@@H](C)[C@]1(O)CCC[C@H]2CCN(C(F)F)[C@@H]21 | 0.9 |
| Cc1[nH]nnc1[C@@H](C)[C@@]1(O)CCC[C@H]2CCN(C(F)F)[C@H]21 | 0.0 |

**C10H10F3NO2 (±0.7 kcal/mol)**

| isomer | enthalpy above the lowest of these (kcal/mol) |
| --- | --- |
| COC[C@@H](N=O)c1ccc(C(F)(F)F)cc1 | 66.8 |
| COc1ccc(C/C(=N\O)C(F)(F)F)cc1 | 50.1 |
| C/N=C(/COC(F)(F)F)Oc1ccccc1 | 22.0 |
| N[C@@H](O)C(=O)Cc1ccc(C(F)(F)F)cc1 | 0.0 |

**C12H15NO (±0.2 kcal/mol)**

| isomer | enthalpy above the lowest of these (kcal/mol) |
| --- | --- |
| CC(C)CC(=O)/C=C\c1ccncc1 | 3.9 |
| CC(C)CC(=O)/C=C/c1ccncc1 | 0.0 |